**Electron affinities of radicals, computed (gas phase, 298.15 K, ±0.5 kcal/mol)**

radical	anion	electron affinity (kcal/mol)
C#CCC=CC(=O)[CH]S	C#CCC=CC(=O)[CH-]S	46.4
C=C[CH]C(=O)C=CCBr	C=C[CH-]C(=O)C=CCBr	51.7
C#CCC=CC(=O)[CH]c1ccccc1	C#CCC=CC(=O)[CH-]c1ccccc1	51.9
C#CCC=CC(=O)C[S]	C#CCC=CC(=O)C[S-]	59.6
[C]#CCC=CC(=O)Cc1ccccc1	[C-]#CCC=CC(=O)Cc1ccccc1	76.1
[C]#CCC=CC(=O)CS	[C-]#CCC=CC(=O)CS	78.3